Effects of one substituent, calculated (isolated molecules, 298.15 K, ±0.02 eV):

**Bond dissociation enthalpy**

substituent: molecule, product, bond dissociation enthalpy (eV)
nitro: CCCNC(=O)NC[N+](=O)[O-], CC[CH]NC(=O)NC[N+](=O)[O-] + [H], 4.075
dimethylamino: CCCNC(=O)NCN(C)C, CC[CH]NC(=O)NCN(C)C + [H], 4.051
vinyl: C=CCNC(=O)NCCC, C=CCNC(=O)N[CH]CC + [H], 4.060
mercapto: CCCNC(=O)NCS, CC[CH]NC(=O)NCS + [H], 4.152
carbamoyl: CCCNC(=O)NCC(N)=O, CC[CH]NC(=O)NCC(N)=O + [H], 4.047
fluoro: CCCNC(=O)NCF, CC[CH]NC(=O)NCF + [H], 4.090
methylthio: CCCNC(=O)NCSC, CC[CH]NC(=O)NCSC + [H], 4.050
benzyl: CCCNC(=O)NCCc1ccccc1, CC[CH]NC(=O)NCCc1ccccc1 + [H], 4.045

**Proton affinity**

substituent: molecule, product, proton affinity (eV)
methylsulfonyl: CS(=O)(=O)c1ccc(CN)nn1, CS(=O)(=O)c1ccc(CN)[nH+]n1, 9.628
aminomethyl: NCc1ccc(CN)nn1, NCc1ccc(CN)[nH+]n1, 10.231
cyano: N#Cc1ccc(CN)nn1, N#Cc1ccc(CN)[nH+]n1, 9.487
hydroxymethyl: NCc1ccc(CO)nn1, NCc1ccc(CO)n[nH+]1, 10.074
ethyl: CCc1ccc(CN)nn1, CCc1ccc(CN)[nH+]n1, 10.189
fluoro: NCc1ccc(F)nn1, NCc1ccc(F)n[nH+]1, 9.733
methyl: Cc1ccc(CN)nn1, Cc1ccc(CN)[nH+]n1, 10.160
acetyl: CC(=O)c1ccc(CN)nn1, CC(=O)c1ccc(CN)[nH+]n1, 9.857